## Electron affinities of radicals, computed (isolated molecules, 298.15 K, ±0.5 kcal/mol)

| radical | anion | electron affinity (kcal/mol) |
| --- | --- | --- |
| CC(=O)O[C](N)C(=O)OCC#N | CC(=O)O[C-](N)C(=O)OCC#N | 41.1 |
| CC(=O)OC(N)C(=O)O[CH]C#N | CC(=O)OC(N)C(=O)O[CH-]C#N | 43.3 |
| [CH2]C(=O)OC(N)C(=O)OCC#N | [CH2-]C(=O)OC(N)C(=O)OCC#N | 57.6 |